# Tautomers, computed (isolated molecules, 298.15 K, ±1.5 kJ/mol)

tautomer A,tautomer B,ΔH (A to B) (kJ/mol),ΔG (A to B) (kJ/mol)
OB(O)Nc1nnno1,OB(O)N=c1[nH]nno1,57.9,58.3
OB(O)Nc1nnno1,OB(O)N=c1nn[nH]o1,157.3,154.9
OB(O)c1c[nH]nn1,OB(O)c1cn[nH]n1,14.3,13.1
OB(O)c1c[nH]nn1,OB(O)c1cnn[nH]1,14.5,13.4
OB(O)c1cn[nH]n1,OB(O)c1c[nH]nn1,-14.3,-13.1
OB(O)c1cn[nH]n1,OB(O)c1cnn[nH]1,0.2,0.3
OB(O)c1csc(S)c1,OB(O)C1=CSC(=S)C1,46.9,47.5
OB(O)c1csc(S)n1,OB(O)c1csc(=S)[nH]1,-1.6,0.2
OB(O)c1nnc[nH]1,OB(O)c1nc[nH]n1,22.5,21.8
OB(O)c1nnc[nH]1,OB(O)c1ncn[nH]1,-19.7,-19.5